Distorted molecules, computed positions (Å) and forces (kcal/mol/Å, ±0.2). Atoms in the order of the SMILES, hydrogens last

# CC(=O)NC(=O)COC(C)=O

Energy above the relaxed shape: 8.7 kcal/mol

atom,x (Å),y (Å),z (Å),Fx (kcal/mol/Å),Fy (kcal/mol/Å),Fz (kcal/mol/Å)
C1,3.046,-0.051,2.000,-18.3,-41.8,5.6
C2,2.423,0.598,0.840,-8.4,37.3,-47.0
O3,2.921,1.462,0.124,8.0,-17.2,22.3
N4,1.122,0.250,0.466,-25.9,-18.4,15.5
C5,0.267,-0.666,1.086,-4.4,4.5,-60.6
O6,0.550,-1.389,1.992,2.3,-7.4,27.0
C7,-1.084,-0.854,0.332,-13.0,-26.7,69.2
O8,-1.203,-0.029,-0.746,-0.9,22.2,-47.1
C9,-2.401,-0.088,-1.425,33.4,38.2,-9.2
C10,-2.386,0.869,-2.616,-25.7,-22.1,29.6
O11,-3.292,-0.765,-1.060,-28.0,-24.0,8.1
H12,3.101,-1.158,1.829,-1.9,22.0,1.9
H13,4.024,0.322,2.153,18.0,12.6,4.8
H14,2.385,0.051,2.866,7.6,1.9,-1.0
H15,0.742,0.709,-0.364,9.8,-1.7,12.1
H16,-1.888,-0.600,1.075,15.0,-9.1,-11.0
H17,-1.214,-1.942,0.102,6.5,21.2,0.7
H18,-2.269,1.880,-2.260,3.3,6.1,0.8
H19,-3.351,0.744,-3.104,5.1,3.2,-3.4
H20,-1.579,0.582,-3.235,17.6,-0.8,-18.4

# [SiH3]CCCCc1ccccc1

Energy above the relaxed shape: 56.2 kcal/mol

atom,x (Å),y (Å),z (Å),Fx (kcal/mol/Å),Fy (kcal/mol/Å),Fz (kcal/mol/Å)
Si1,-1.697,-2.042,2.993,9.8,39.6,18.9
C2,-1.347,-2.246,1.212,98.6,-34.2,15.7
C3,-0.995,-1.013,0.488,-124.3,46.8,-46.6
C4,-0.701,-1.046,-0.977,-80.6,-91.4,-32.1
C5,-0.639,0.170,-1.791,-14.0,73.5,-4.8
C6,0.506,1.059,-1.324,-41.6,-26.9,-17.3
C7,1.727,0.622,-1.609,157.0,10.3,1.3
C8,2.992,1.357,-1.154,-179.0,32.9,20.4
C9,2.687,2.568,-0.412,1.7,-131.2,-74.7
C10,1.400,2.883,-0.161,12.0,110.3,56.5
C11,0.355,2.200,-0.587,-87.2,-13.9,-2.3
H12,-2.914,-1.235,3.142,-4.6,3.7,1.5
H13,-1.934,-3.269,3.674,-1.6,-23.9,8.9
H14,-0.582,-1.284,3.731,-13.1,-11.6,-12.6
H15,-2.077,-2.850,0.769,-25.8,-16.6,-22.2
H16,-0.352,-2.862,1.202,-37.7,8.8,1.3
H17,-1.970,-0.382,0.513,24.4,-13.5,1.8
H18,-0.376,-0.349,0.916,64.0,39.6,50.2
H19,-1.576,-1.691,-1.479,33.1,25.6,24.2
H20,0.088,-1.721,-1.120,40.8,-13.1,-11.7
H21,-1.576,0.798,-1.696,15.4,-19.3,2.8
H22,-0.565,0.000,-2.880,4.8,-7.8,13.5
H23,1.952,-0.259,-2.210,-11.8,1.4,2.9
H24,3.905,1.048,-1.457,63.2,-19.3,-15.3
H25,3.504,3.054,-0.157,74.3,66.8,37.1
H26,1.215,3.873,0.377,5.0,-35.1,-13.8
H27,-0.677,2.520,-0.343,17.6,-1.4,-3.6

# C=C(C)[C@@H]1C(=O)NC(=O)[C@@H]1N

Energy above the relaxed shape: 12.0 kcal/mol

atom,x (Å),y (Å),z (Å),Fx (kcal/mol/Å),Fy (kcal/mol/Å),Fz (kcal/mol/Å)
C1,1.689,-0.969,0.442,101.6,-48.7,133.9
C2,0.978,-0.622,-0.496,-139.6,64.3,-185.8
C3,0.790,-1.394,-1.837,12.4,1.9,26.2
C4,0.077,0.670,-0.536,15.6,-11.8,15.6
C5,0.697,1.728,0.365,-4.8,1.6,-2.3
O6,1.685,2.382,0.161,1.6,0.3,0.4
N7,-0.075,1.800,1.516,0.5,0.2,1.8
C8,-1.201,1.000,1.491,-0.1,0.7,0.3
O9,-1.952,0.808,2.414,0.1,-0.1,0.0
C10,-1.327,0.443,0.072,3.4,-1.6,-0.5
N11,-1.830,-0.909,-0.014,0.8,0.2,-0.4
H12,1.797,-0.374,1.339,2.0,-1.5,2.5
H13,2.258,-1.886,0.391,2.1,-0.9,2.7
H14,-0.256,-1.632,-2.033,0.8,2.5,5.0
H15,1.161,-0.816,-2.686,1.1,2.1,4.4
H16,1.359,-2.319,-1.773,-0.2,-2.5,-3.8
H17,0.012,1.077,-1.544,4.2,-5.9,-0.1
H18,0.180,2.374,2.305,-0.1,-0.6,-0.2
H19,-2.038,1.100,-0.433,0.1,0.0,-0.3
H20,-1.211,-1.535,0.489,-0.4,0.0,-0.2
H21,-2.727,-0.955,0.451,-0.8,-0.3,0.7

# C#CC/C=C\CCO

Energy above the relaxed shape: 7.2 kcal/mol

atom,x (Å),y (Å),z (Å),Fx (kcal/mol/Å),Fy (kcal/mol/Å),Fz (kcal/mol/Å)
C1,-1.193,-0.169,3.027,-1.0,6.5,29.4
C2,-1.156,-0.683,1.941,-6.9,0.0,-9.4
C3,-1.160,-1.180,0.567,1.3,12.0,2.8
C4,-1.422,-0.068,-0.416,29.2,-22.9,4.3
C5,-0.548,0.361,-1.319,6.8,32.3,-25.0
C6,0.884,-0.065,-1.515,7.5,19.4,-19.4
C7,1.876,0.852,-0.763,-64.4,-49.1,50.5
O8,1.724,0.614,0.675,-19.0,15.9,-14.1
H9,-1.235,0.190,4.047,1.9,-4.2,-17.9
H10,-0.209,-1.634,0.395,15.2,-7.3,-6.1
H11,-1.904,-1.948,0.446,-10.0,-8.3,1.8
H12,-2.375,0.349,-0.353,-31.6,17.5,-0.2
H13,-0.847,1.220,-1.987,3.6,-22.7,18.4
H14,1.144,0.020,-2.593,-6.5,-3.6,11.8
H15,1.056,-1.087,-1.223,2.5,-7.9,4.6
H16,1.715,1.854,-0.992,-5.7,41.7,-9.8
H17,2.843,0.568,-0.954,52.5,-12.8,-14.1
H18,0.804,0.867,0.929,24.7,-6.4,-7.8